## Calculated conformers (gas phase, atoms numbered as in the SMILES, hydrogens last, machine-learned potential, ±0.1 kcal/mol)

### O=C(O)C/C=C/[C@H](O)CCO

| conformer | shape | energy above the lowest (kcal/mol) |
| --- | --- | --- |
| 1 | O1-C2-O3-H12 0°; O1-C2-C4-C5 116°; C2-C4-C5-C6 -117°; C5-C6-C7-O8 -118°; C6-C7-O8-H18 55°; hydrogen bond O11-H···O8 2.00 Å | 0.00 |
| 2 | O1-C2-O3-H12 -1°; O1-C2-C4-C5 95°; C2-C4-C5-C6 -110°; C5-C6-C7-O8 2°; C6-C7-O8-H18 -83°; hydrogen bond O8-H···O11 1.95 Å | 0.01 |
| 3 | O1-C2-O3-H12 -1°; O1-C2-C4-C5 83°; C2-C4-C5-C6 -110°; C5-C6-C7-O8 2°; C6-C7-O8-H18 -85°; hydrogen bond O8-H···O11 1.94 Å | 0.03 |
| 4 | O1-C2-O3-H12 0°; O1-C2-C4-C5 6°; C2-C4-C5-C6 124°; C5-C6-C7-O8 1°; C6-C7-O8-H18 -166°; hydrogen bond O8-H···O11 1.95 Å | 0.57 |
| 5 | O1-C2-O3-H12 0°; O1-C2-C4-C5 2°; C2-C4-C5-C6 -117°; C5-C6-C7-O8 7°; C6-C7-O8-H18 -86°; hydrogen bond O8-H···O11 1.95 Å | 0.63 |

### O=C(O)C/C=C\[C@H](O)CCO

| conformer | shape | energy above the lowest (kcal/mol) |
| --- | --- | --- |
| 1 | O1-C2-O3-H12 -1°; O1-C2-C4-C5 104°; C2-C4-C5-C6 -117°; C5-C6-C7-O8 -137°; C6-C7-O8-H18 -176°; hydrogen bond O11-H···O1 1.97 Å | 0.00 |
| 2 | O1-C2-O3-H12 180°; O1-C2-C4-C5 -108°; C2-C4-C5-C6 -101°; C5-C6-C7-O8 38°; C6-C7-O8-H18 -167°; hydrogen bond O3-H···O8 1.78 Å; hydrogen bond O8-H···O11 1.91 Å | 1.09 |
| 3 | O1-C2-O3-H12 180°; O1-C2-C4-C5 -105°; C2-C4-C5-C6 -91°; C5-C6-C7-O8 15°; C6-C7-O8-H18 -96°; hydrogen bond O3-H···O8 1.76 Å; hydrogen bond O8-H···O11 1.86 Å | 1.13 |
| 4 | O1-C2-O3-H12 -1°; O1-C2-C4-C5 74°; C2-C4-C5-C6 -84°; C5-C6-C7-O8 5°; C6-C7-O8-H18 60°; hydrogen bond O8-H···O1 1.93 Å | 1.25 |
| 5 | O1-C2-O3-H12 0°; O1-C2-C4-C5 -3°; C2-C4-C5-C6 -120°; C5-C6-C7-O8 -123°; C6-C7-O8-H18 54°; hydrogen bond O11-H···O8 2.00 Å | 2.29 |

### NCc1ccncc1C(N)=O

| conformer | shape | energy above the lowest (kcal/mol) |
| --- | --- | --- |
| 1 | H12-N1-C2-C3 58°; N1-C2-C3-C4 -102°; C7-C8-C9-N10 148°; C8-C9-N10-H19 -175°; hydrogen bond N10-H···N1 1.98 Å | 0.00 |
| 2 | H12-N1-C2-C3 64°; N1-C2-C3-C4 97°; C7-C8-C9-N10 38°; C8-C9-N10-H19 176°; hydrogen bond N1-H···O11 2.22 Å | 1.14 |
| 3 | H12-N1-C2-C3 77°; N1-C2-C3-C4 13°; C7-C8-C9-N10 -35°; C8-C9-N10-H19 -18° | 2.36 |
| 4 | H12-N1-C2-C3 -72°; N1-C2-C3-C4 -119°; C7-C8-C9-N10 33°; C8-C9-N10-H19 16° | 2.39 |
| 5 | H12-N1-C2-C3 79°; N1-C2-C3-C4 -5°; C7-C8-C9-N10 33°; C8-C9-N10-H19 18° | 2.94 |